Calculated positions (nm), relaxed molecules. Atoms in the order of the SMILES, hydrogens last

**N#C[C@](N)(C[N+](=O)[O-])c1ccco1**

atom x y z
N1 -0.2344 -0.0142 0.1912
C2 -0.1572 -0.0286 0.1063
C3 -0.0595 -0.0418 -0.0047
N4 -0.1216 -0.0613 -0.1349
C5 0.0376 -0.1564 0.0243
N6 -0.0267 -0.2915 0.0331
O7 0.0483 -0.3833 0.0604
O8 -0.1468 -0.3013 0.0132
C9 0.0215 0.0847 -0.0061
C10 0.0131 0.2011 0.0629
C11 0.1202 0.2830 0.0146
C12 0.1845 0.2095 -0.0792
O13 0.1258 0.0875 -0.0933
H14 -0.1722 0.0220 -0.1615
H15 -0.1867 -0.1386 -0.1304
H16 0.1099 -0.1632 -0.0565
H17 0.0891 -0.1424 0.1190
H18 -0.0598 0.2249 0.1383
H19 0.1453 0.3828 0.0457
H20 0.2693 0.2280 -0.1424

Double bond: N6=O7
Triple bond: N1#C2
Aromatic bonds: C9:C10, C9:O13, C10:C11, C11:C12, C12:O13

**C=CC[C@H](C=O)c1ccc(OC)cc1**

atom x y z
C1 -0.4098 -0.2134 0.1049
C2 -0.2974 -0.2352 0.0367
C3 -0.1717 -0.1564 0.0562
C4 -0.1335 -0.0750 -0.0679
C5 -0.0945 -0.1623 -0.1850
O6 -0.0732 -0.2810 -0.1779
C7 -0.0185 0.0200 -0.0419
C8 -0.0370 0.1585 -0.0437
C9 0.0679 0.2449 -0.0175
C10 0.1947 0.1943 0.0110
O11 0.2912 0.2867 0.0356
C12 0.4205 0.2379 0.0656
C13 0.2153 0.0566 0.0125
C14 0.1086 -0.0290 -0.0143
H15 -0.4152 -0.1367 0.1811
H16 -0.4988 -0.2721 0.0872
H17 -0.2946 -0.3132 -0.0386
H18 -0.1837 -0.0878 0.1401
H19 -0.0890 -0.2237 0.0798
H20 -0.2195 -0.0154 -0.1001
H21 -0.0823 -0.1087 -0.2808
H22 -0.1350 0.1988 -0.0655
H23 0.0538 0.3520 -0.0184
H24 0.4610 0.1797 -0.0173
H25 0.4196 0.1765 0.1558
H26 0.4824 0.3254 0.0819
H27 0.3125 0.0147 0.0336
H28 0.1260 -0.1360 -0.0133

Double bonds: C1=C2, C5=O6
Aromatic bonds: C7:C8, C7:C14, C8:C9, C9:C10, C10:C13, C13:C14

C4 [C@H]: H20, C5, C7 anticlockwise seen from C3